# Computed conformers (isolated molecules, atoms numbered as in the SMILES, hydrogens last, machine-learned potential, ±0.1 kcal/mol)

## C=C[C@@H]1N[C@@H]1C(C)(C)C

| conformer | shape | ΔE (kcal/mol) |
| --- | --- | --- |
| 1 | C1-C2-C3-N4 -160°; N4-C5-C6-C7 81° | 0.00 |
| 2 | C1-C2-C3-N4 -19°; N4-C5-C6-C7 88° | 0.78 |
| 3 | C1-C2-C3-N4 -146°; N4-C5-C6-C7 87° | 2.27 |
| 4 | C1-C2-C3-N4 -24°; N4-C5-C6-C7 89° | 2.89 |

## CC#C[C@@H]1CC[C@@H](c2ccc(Cl)cc2)C1

| conformer | shape | ΔE (kcal/mol) |
| --- | --- | --- |
| 1 | C6-C7-C8-C9 52° | 0.00 |
| 2 | C6-C7-C8-C9 58° | 0.01 |
| 3 | C6-C7-C8-C9 67° | 0.15 |
| 4 | C6-C7-C8-C9 -46° | 0.86 |
| 5 | C6-C7-C8-C9 2° | 0.86 |

## CC#C[C@@H]1CC[C@H](c2ccc(Cl)cc2)C1

| conformer | shape | ΔE (kcal/mol) |
| --- | --- | --- |
| 1 | C6-C7-C8-C9 113° | 0.00 |
| 2 | C6-C7-C8-C9 114° | 0.02 |
| 3 | C6-C7-C8-C9 127° | 0.62 |
| 4 | C6-C7-C8-C9 -111° | 1.22 |

## CC(C)C[C@@H](Cl)c1ccccc1

| conformer | shape | ΔE (kcal/mol) |
| --- | --- | --- |
| 1 | C1-C2-C4-C5 176°; C2-C4-C5-Cl6 180°; C4-C5-C7-C8 121° | 0.00 |
| 2 | C1-C2-C4-C5 57°; C2-C4-C5-Cl6 59°; C4-C5-C7-C8 111° | 0.09 |
| 3 | C1-C2-C4-C5 -153°; C2-C4-C5-Cl6 173°; C4-C5-C7-C8 113° | 1.47 |
| 4 | C1-C2-C4-C5 74°; C2-C4-C5-Cl6 171°; C4-C5-C7-C8 -55° | 1.97 |
| 5 | C1-C2-C4-C5 -63°; C2-C4-C5-Cl6 85°; C4-C5-C7-C8 -53° | 2.64 |